Tautomers (computed, gas phase, 298.15 K, from a machine-learned potential, ±0.02 eV):

| tautomer A | tautomer B | ΔH (A to B) (eV) | ΔG (A to B) (eV) | B at equilibrium (%) |
| --- | --- | --- | --- | --- |
| COC(O)=C1CC(C(N)=O)OC1=O | COC(=O)C1CC(C(N)=O)OC1=O | -0.426 | -0.456 | >99 |
| COC(O)=C1CC(C(=N)O)OC1=O | COC(=O)C1CC(C(N)=O)OC1=O | -0.984 | -1.023 | >99 |
| COC(=O)C1=C(O)OC(C(=N)O)C1 | COC(=O)C1CC(C(N)=O)OC1=O | -0.947 | -0.984 | >99 |
| COC(=O)C1CC(=C(N)O)OC1=O | COC(=O)C1CC(C(N)=O)OC1=O | -1.098 | -1.096 | >99 |
| COC(=O)C1CC(=CO)C(=O)O1 | COC(=O)C1CC(C=O)C(=O)O1 | 0.000 | -0.027 | 74 |
| COC(O)=C1CC(C=O)=C(O)O1 | COC(=O)C1CC(C=O)C(=O)O1 | -1.481 | -1.486 | >99 |
| COC(=O)C1CC(C=O)=C(O)O1 | COC(=O)C1CC(C=O)C(=O)O1 | -0.396 | -0.427 | >99 |
| COC(O)=C1CC(=CO)C(=O)O1 | COC(=O)C1CC(C=O)C(=O)O1 | -1.071 | -1.074 | >99 |
| COC(=O)C1=C(O)OC(C=O)C1 | COC(=O)C1CC(C=O)OC1=O | -0.387 | -0.387 | >99 |
| COC(O)=C1CC(C=O)OC1=O | COC(=O)C1CC(C=O)OC1=O | -0.433 | -0.439 | >99 |
| COC(O)=C1CC(=CO)OC1=O | COC(=O)C1CC(C=O)OC1=O | -0.658 | -0.675 | >99 |
| COC(=O)C1=C(O)OC(=CO)C1 | COC(=O)C1CC(C=O)OC1=O | -0.633 | -0.646 | >99 |
| COC(O)=C1CC(CN)C(=O)O1 | COC(=O)C1CC(CN)C(=O)O1 | -1.188 | -1.154 | >99 |
| COC(O)=C1CC(CN)=C(O)O1 | COC(=O)C1CC(CN)C(=O)O1 | -2.131 | -2.112 | >99 |
| COC(=O)C1CC(CN)=C(O)O1 | COC(=O)C1CC(CN)C(=O)O1 | -0.976 | -0.982 | >99 |
| COC(=O)C1=C(O)OC(CN)C1 | COC(=O)C1CC(CN)OC1=O | -0.401 | -0.424 | >99 |
| COC(O)=C1CC(CN)OC1=O | COC(=O)C1CC(CN)OC1=O | -0.460 | -0.487 | >99 |
| COC(O)=C1CC(Cc2ccccc2)=C(O)O1 | COC(=O)C1CC(Cc2ccccc2)C(=O)O1 | -2.130 | -2.086 | >99 |
| COC(O)=C1CC(Cc2ccccc2)C(=O)O1 | COC(=O)C1CC(Cc2ccccc2)C(=O)O1 | -1.084 | -1.085 | >99 |
| COC(=O)C1CC(Cc2ccccc2)=C(O)O1 | COC(=O)C1CC(Cc2ccccc2)C(=O)O1 | -0.990 | -0.977 | >99 |
| COC(O)=C1CC(F)OC1=O | COC(=O)C1CC(F)OC1=O | -0.452 | -0.480 | >99 |
| COC(=O)C1=C(O)OC(F)C1 | COC(=O)C1CC(F)OC1=O | -0.416 | -0.442 | >99 |
| COC(=O)C1C=C(N)C(O)O1 | COC(=O)C1CC(N)C(=O)O1 | -0.687 | -0.711 | >99 |
| COC(=O)C1CC(N)=C(O)O1 | COC(=O)C1CC(N)C(=O)O1 | -1.078 | -1.050 | >99 |
| COC(O)=C1CC(=N)C(O)O1 | COC(=O)C1CC(N)C(=O)O1 | -1.961 | -1.945 | >99 |
| COC(=O)C1CC(=N)C(O)O1 | COC(=O)C1CC(N)C(=O)O1 | -0.708 | -0.741 | >99 |
| C=C(O)NC1CC(C(=O)OC)C(=O)O1 | COC(=O)C1CC(NC(C)=O)OC1=O | -1.097 | -1.123 | >99 |
| COC(O)=C1CC(NC(C)=O)OC1=O | COC(=O)C1CC(NC(C)=O)OC1=O | -0.581 | -0.589 | >99 |
| COC(=O)C1CC(N=C(C)O)OC1=O | COC(=O)C1CC(NC(C)=O)OC1=O | -0.575 | -0.585 | >99 |
| C=C(O)NC1CC(=C(O)OC)C(=O)O1 | COC(=O)C1CC(NC(C)=O)OC1=O | -1.624 | -1.677 | >99 |
| COC(O)=C1CC(O)=C(O)O1 | COC(=O)C1CC(O)C(=O)O1 | -2.286 | -2.236 | >99 |
| COC(O)=C1C=C(O)C(O)O1 | COC(=O)C1CC(O)C(=O)O1 | -1.844 | -1.819 | >99 |
| COC(=O)C1CC(O)=C(O)O1 | COC(=O)C1CC(O)C(=O)O1 | -1.160 | -1.137 | >99 |
| COC(O)=C1CC(O)C(=O)O1 | COC(=O)C1CC(O)C(=O)O1 | -1.121 | -1.099 | >99 |
| COC(O)=C1CC(O)OC1=O | COC(=O)C1CC(O)OC1=O | -0.533 | -0.523 | >99 |
| COC(=O)C1=C(O)OC(O)C1 | COC(=O)C1CC(O)OC1=O | -0.484 | -0.474 | >99 |
| COC(O)=C1CC(OC)=C(O)O1 | COC(=O)C1CC(OC)C(=O)O1 | -2.233 | -2.184 | >99 |
| COC(=O)C1CC(OC)=C(O)O1 | COC(=O)C1CC(OC)C(=O)O1 | -1.174 | -1.158 | >99 |
| COC(O)=C1CC(OC)C(=O)O1 | COC(=O)C1CC(OC)C(=O)O1 | -1.118 | -1.098 | >99 |